# Geometry, calculated (gas phase, Å, at the energy minimum)

## CC(=O)N[C@@H]1CCCC[C@H]1C(F)(F)F, C9H14F3NO

Rotational constants (GHz): 0.786, 0.669, 0.433

28
CC(=O)N[C@@H]1CCCC[C@H]1C(F)(F)F
H -2.7562 1.3213 0.3688
H -0.7618 1.5925 1.8140
F 0.2002 -1.5849 -2.9101
F 0.3485 0.5608 -2.7887
O 1.6898 -0.9559 1.5123
H -0.5707 -0.1526 1.9195
H -1.8979 -1.6956 -1.7036
C 0.5342 -0.5772 -2.0946
C -2.3943 0.4648 0.9460
C 3.5869 0.4275 1.0638
H 4.1109 -0.1619 0.3124
H 3.7708 1.4827 0.8733
H -2.3093 -1.6715 0.7385
H 0.0904 -1.4477 -0.2360
H 3.9764 0.1561 2.0403
H -0.3892 1.5266 -0.5976
C -0.0626 0.6828 0.0144
C -0.9212 0.6560 1.2782
C -1.7593 -0.7776 -1.1356
C 2.1242 0.0657 1.0071
H -2.9790 0.4323 1.8655
H -3.6496 -0.9326 -0.1237
H -2.0917 0.0484 -1.7711
C -2.5980 -0.8069 0.1351
N 1.3338 0.9464 0.3356
F 1.8532 -0.6853 -1.8829
C -0.2728 -0.5968 -0.8147
H 1.7945 1.6829 -0.1664

## C#C[C@@H]1C[C@@H](N)OC1=O, C6H7NO2

Rotational constants (GHz): 2.441, 1.443, 1.070

16
C#C[C@@H]1C[C@@H](N)OC1=O
H -1.7879 0.1637 0.4468
C -0.6785 1.8203 -2.3704
H -1.0668 -1.4331 0.7184
C -0.8805 -0.4238 0.3490
H 0.3043 1.2635 1.0362
O 1.4673 -0.3195 0.4280
H 1.0406 0.2507 2.9955
H 0.3139 -1.1740 2.6219
N 0.2726 -0.1722 2.4958
C -0.5257 0.7696 -1.8016
C 1.1650 -0.7064 -0.8283
C 0.2772 0.1787 1.1274
O 1.9644 -1.1559 -1.5925
H -0.7191 -1.3145 -1.6618
C -0.3332 -0.4839 -1.0757
H -0.8135 2.7368 -2.8889

## CC(C)CN(C)[C@@H]1CCCN[C@@]2(F)S[C@@H]3CCO[C@H]3[C@@]12C, C16H29FN2OS

Rotational constants (GHz): 0.381, 0.264, 0.204

50
CC(C)CN(C)[C@@H]1CCCN[C@@]2(F)S[C@@H]3CCO[C@H]3[C@@]12C
C -0.4172 2.5667 3.6976
O 0.1653 1.3234 -2.1624
S -2.5333 -1.3336 -1.5263
H -0.6708 0.3935 2.1902
C 0.2600 -3.8508 0.0125
H 2.7482 0.6885 0.8985
H -0.5758 -0.3602 -3.0492
H -0.5481 -1.0325 0.7298
H 1.7392 -1.3164 1.8836
H 1.0154 2.9161 2.1622
H -0.7567 2.4201 -3.6654
C -0.8993 2.1853 -2.6096
H -0.5730 2.9020 0.2549
C -0.8796 -2.1720 -1.4004
H 2.2912 -0.7318 -1.8457
C 0.4171 -0.7984 0.2780
H -1.8967 2.5089 1.3523
H 0.9286 -3.9909 -0.8392
C 1.9523 1.1250 0.2764
H -0.0502 -4.8461 0.3284
H -1.0820 4.0691 1.4911
C 0.2704 0.9104 1.9781
F -0.6677 -2.8276 -2.6339
C -1.7953 0.3099 -1.4689
H -0.5353 3.6206 3.9478
C 0.0585 2.3969 2.2600
C -0.4277 0.0509 -2.0389
H 1.3188 -1.5575 -3.0571
H 1.9681 2.2034 0.4219
H -1.7033 0.6544 -0.4410
H -2.9970 2.0902 -1.9353
H 1.9217 -2.4398 -1.6675
C 1.4536 -1.7417 0.9196
H -1.3837 2.0793 3.8400
C -2.2449 1.4416 -2.3777
H -1.7528 -3.7143 -0.4800
H -2.6311 1.0408 -3.3141
H 2.1742 0.9500 -0.7703
H 0.2381 -3.1350 2.0033
C 1.5205 -1.4852 -1.9917
N -0.9495 -3.1172 -0.3592
C 0.9557 -3.1643 1.1803
H 1.7956 -3.7819 1.5076
H 1.0140 0.5270 2.6984
H 0.2875 2.1284 4.4050
C -0.9283 3.0108 1.2781
C 0.2413 -1.0756 -1.2510
H 2.3645 -1.7616 0.3220
H -0.8333 3.1061 -2.0329
N 0.6328 0.6154 0.6000

## CC(C)CN(C)[C@@H]1CCCN[C@@]2(F)S[C@@H]3CCO[C@H]3[C@]12C, C16H29FN2OS

Rotational constants (GHz): 0.402, 0.258, 0.185

50
CC(C)CN(C)[C@@H]1CCCN[C@@]2(F)S[C@@H]3CCO[C@H]3[C@]12C
C 2.3437 -2.5408 -0.5861
H 2.3909 -0.1491 0.8257
C -0.7990 0.8670 2.2444
N -2.8288 2.3137 0.2807
C 0.5714 -0.5452 -3.4014
C -2.8537 2.3170 1.7453
N 0.4268 -0.7895 0.8177
H 4.3713 -3.2257 1.1563
H 1.2589 -0.0544 -4.0873
H -0.4130 -1.9008 2.4437
H -0.9219 -0.8014 -1.2995
H 4.4550 -1.4926 0.8475
C -0.4444 -1.8232 1.3462
H 2.8103 -3.4942 -0.8372
H 1.3076 -2.5538 -0.9203
C -1.2770 0.7378 -2.7383
H -0.8443 3.0433 2.0585
H -0.0685 0.7440 3.0475
H -1.5587 0.1026 2.4000
H -0.7969 3.0257 -1.4424
C -0.9195 -0.3014 -3.7840
C -0.1836 2.5070 -0.7090
H 0.8294 2.3997 -1.0969
H -3.7451 2.5213 -0.0903
H 3.9728 -2.0830 2.4401
H -1.0268 0.0416 -4.8100
C 1.7959 -0.9428 1.2848
C 2.4397 -2.2758 0.9097
H 0.8021 -1.6115 -3.3705
H -0.1440 -2.7882 0.9401
H -1.6458 2.3935 3.4668
C -1.4817 2.2275 2.3998
C -0.7337 1.1142 -0.3799
H 1.9266 -3.0792 1.4449
H 2.8488 -1.7499 -1.1428
H -1.4699 -1.6420 1.0418
H 0.8631 1.1954 0.9750
H -3.3238 3.2570 2.0334
S -2.9216 1.0414 -2.0762
C -0.0489 0.5970 0.9297
H -1.5114 -1.2050 -3.6473
H -0.1546 3.1344 0.1761
H -0.8323 1.6885 -3.0278
C -2.2889 1.1657 -0.3477
H -3.4724 1.5023 2.1364
C -0.5096 0.1809 -1.5598
H 1.8702 -0.8196 2.3809
C 3.8930 -2.2699 1.3687
F -2.7443 -0.0067 0.3086
O 0.7867 0.0273 -2.0956